# Enthalpies of isomers of C13H10N8O3 (calculated, gas phase, 298.15 K, ±0.015 eV)

| isomer | ΔH relative to the lowest isomer listed (eV) |
| --- | --- |
| COC(=O)c1cc(/N=C/c2cc(/N=N\c3ccon3)nnn2)c[nH]1 | 0.379 |
| COC(=O)c1cc(/N=C\c2cc(/N=N/c3ccon3)nnn2)c[nH]1 | 0.342 |
| COC(=O)c1cc(/N=C/c2cc(/N=N/c3ccon3)nnn2)c[nH]1 | 0.000 |